Bonds broken and formed (computed, isolated molecules, 298.15 K, bond dissociation enthalpies in kcal/mol, ±0.5 kcal/mol)

CCC(C)CCC(C)C + hydrogen bromide, Br → CC(C)CCC(C)CCBr + hydrogen, [H][H]; broken C-H in CCC(C)CCC(C)C 100.8, Br-H in hydrogen bromide, Br 87.2; formed C-Br in CC(C)CCC(C)CCBr 71.2, H-H in hydrogen, [H][H] 104.1; ΔH 188.0 - 175.3 = 12.7 kcal/mol